Calculated tautomeric equilibria (gas phase, 298.15 K, machine-learned potential, ±0.5 kcal/mol)

| tautomer A | tautomer B | ΔH (A to B) (kcal/mol) | ΔG (A to B) (kcal/mol) |
| --- | --- | --- | --- |
| OC(=Cc1cccs1)NC[SiH3] | O=C(Cc1cccs1)NC[SiH3] | -19.8 | -20.0 |
| OC(Cc1cccs1)=NC[SiH3] | O=C(Cc1cccs1)NC[SiH3] | -13.4 | -13.8 |
| O=C(C=C(O)O)NCCO | O=C(O)CC(=O)NCCO | -9.5 | -9.7 |
| OCCN=C(O)C=C(O)O | O=C(O)CC(=O)NCCO | -24.0 | -25.0 |
| O=C(O)C=C(O)NCCO | O=C(O)CC(=O)NCCO | -8.2 | -8.5 |
| O=C(O)CC(O)=NCCO | O=C(O)CC(=O)NCCO | -12.1 | -12.4 |